Vibrations of CO[C@@H](C=O)/C=C/c1ccc(Cl)cc1, C11H11ClO2 (computed, gas phase, harmonic):

Frequencies (harmonic, cm-1): 19, 42, 56, 72, 93, 134, 162, 172, 203, 253, 294, 306, 345, 398, 413, 425, 461, 514, 526, 615, 643, 717, 726, 815, 837, 858, 867, 934, 964, 981, 1002, 1009, 1033, 1075, 1093, 1121, 1124, 1168, 1187, 1199, 1220, 1241, 1272, 1294, 1323, 1327, 1349, 1359, 1392, 1436, 1486, 1504, 1514, 1532, 1614, 1644, 1703, 1783, 2928, 3004, 3008, 3068, 3152, 3171, 3178, 3182, 3192, 3212, 3213
Zero-point energy: 5.279 eV
Entropy at 298.15 K (vibrations below 60 cm^-1 counted as 60): 500.6 J/(mol K)
Rotational constants (GHz): 1.863, 0.199, 0.183